Calculated conformers (gas phase, atoms numbered as in the SMILES, hydrogens last, ±0.4 kJ/mol)

O=C(CCl)[C@@H](O)c1cccs1:

| conformer | shape | energy above the lowest (kJ/mol) |
| --- | --- | --- |
| 1 | O1-C2-C3-Cl4 129°; O1-C2-C5-O6 1°; C2-C5-O6-H15 -4°; C2-C5-C7-C8 100°; hydrogen bond O6-H···O1 1.99 Å | 0.00 |
| 2 | O1-C2-C3-Cl4 129°; O1-C2-C5-O6 -3°; C2-C5-O6-H15 1°; C2-C5-C7-C8 -82°; hydrogen bond O6-H···O1 1.98 Å | 3.39 |
| 3 | O1-C2-C3-Cl4 -83°; O1-C2-C5-O6 3°; C2-C5-O6-H15 -5°; C2-C5-C7-C8 96°; hydrogen bond O6-H···O1 1.99 Å | 9.01 |
| 4 | O1-C2-C3-Cl4 6°; O1-C2-C5-O6 154°; C2-C5-O6-H15 171°; C2-C5-C7-C8 -94° | 15.45 |

O=C(CF)[C@@H](O)Oc1ccccc1:

| conformer | shape | energy above the lowest (kJ/mol) |
| --- | --- | --- |
| 1 | O1-C2-C3-F4 161°; O1-C2-C5-O6 -12°; C2-C5-O6-H17 24°; C2-C5-O7-C8 161°; C5-O7-C8-C9 -162°; hydrogen bond O6-H···O1 2.10 Å | 0.00 |
| 2 | O1-C2-C3-F4 8°; O1-C2-C5-O6 1°; C2-C5-O6-H17 11°; C2-C5-O7-C8 164°; C5-O7-C8-C9 15°; hydrogen bond O6-H···O1 2.04 Å | 3.64 |
| 3 | O1-C2-C3-F4 -158°; O1-C2-C5-O6 116°; C2-C5-O6-H17 60°; C2-C5-O7-C8 159°; C5-O7-C8-C9 16° | 8.79 |

O=C(CO)[C@@H](O)B(O)O:

| conformer | shape | energy above the lowest (kJ/mol) |
| --- | --- | --- |
| 1 | O1-C2-C3-O4 1°; C2-C3-O4-H12 -1°; O1-C2-C5-O6 -4°; C2-C5-O6-H14 -2°; C2-C5-B7-O8 60°; hydrogen bond O4-H···O1 2.04 Å; hydrogen bond O6-H···O1 2.00 Å; hydrogen bond O9-H···O6 2.11 Å | 0.00 |
| 2 | O1-C2-C3-O4 -131°; C2-C3-O4-H12 179°; O1-C2-C5-O6 -169°; C2-C5-O6-H14 -54°; C2-C5-B7-O8 38°; hydrogen bond O6-H···O4 2.00 Å; hydrogen bond O8-H···O1 2.02 Å; hydrogen bond O9-H···O6 2.15 Å | 22.57 |
| 3 | O1-C2-C3-O4 102°; C2-C3-O4-H12 -73°; O1-C2-C5-O6 171°; C2-C5-O6-H14 117°; C2-C5-B7-O8 -136°; hydrogen bond O6-H···O8 2.22 Å; hydrogen bond O9-H···O1 2.09 Å | 26.47 |
| 4 | O1-C2-C3-O4 128°; C2-C3-O4-H12 66°; O1-C2-C5-O6 171°; C2-C5-O6-H14 -87°; C2-C5-B7-O8 43°; hydrogen bond O4-H···O6 2.06 Å; hydrogen bond O8-H···O1 2.16 Å; hydrogen bond O9-H···O6 2.22 Å | 26.99 |
| 5 | O1-C2-C3-O4 3°; C2-C3-O4-H12 -3°; O1-C2-C5-O6 162°; C2-C5-O6-H14 121°; C2-C5-B7-O8 64°; hydrogen bond O4-H···O1 2.01 Å; hydrogen bond O6-H···O9 2.11 Å | 36.49 |

O=C(CO)[C@@H](O)C(F)(F)F:

| conformer | shape | energy above the lowest (kJ/mol) |
| --- | --- | --- |
| 1 | O1-C2-C3-O4 7°; C2-C3-O4-H13 -8°; O1-C2-C5-O6 0°; C2-C5-O6-H15 5°; C2-C5-C7-F8 -174°; hydrogen bond O4-H···O1 2.07 Å; hydrogen bond O6-H···O1 1.98 Å | 0.00 |
| 2 | O1-C2-C3-O4 153°; C2-C3-O4-H13 87°; O1-C2-C5-O6 -11°; C2-C5-O6-H15 15°; C2-C5-C7-F8 -58°; hydrogen bond O6-H···O1 2.00 Å | 5.82 |
| 3 | O1-C2-C3-O4 0°; C2-C3-O4-H13 2°; O1-C2-C5-O6 163°; C2-C5-O6-H15 179°; C2-C5-C7-F8 66°; hydrogen bond O4-H···O1 2.05 Å | 8.74 |
| 4 | O1-C2-C3-O4 144°; C2-C3-O4-H13 -84°; O1-C2-C5-O6 -12°; C2-C5-O6-H15 18°; C2-C5-C7-F8 -177°; hydrogen bond O6-H···O1 2.02 Å | 11.68 |
| 5 | O1-C2-C3-O4 154°; C2-C3-O4-H13 -71°; O1-C2-C5-O6 151°; C2-C5-O6-H15 50°; C2-C5-C7-F8 -61°; hydrogen bond O6-H···O4 1.92 Å | 14.52 |

O=C(CO)[C@@H](O)Cc1ccccc1:

| conformer | shape | energy above the lowest (kJ/mol) |
| --- | --- | --- |
| 1 | O1-C2-C3-O4 0°; C2-C3-O4-H16 -1°; O1-C2-C5-O6 175°; C2-C5-O6-H18 84°; C2-C5-C7-C8 -68°; hydrogen bond O4-H···O1 2.02 Å | 0.00 |
| 2 | O1-C2-C3-O4 -5°; C2-C3-O4-H16 4°; O1-C2-C5-O6 -9°; C2-C5-O6-H18 9°; C2-C5-C7-C8 -55°; hydrogen bond O4-H···O1 2.04 Å; hydrogen bond O6-H···O1 2.02 Å | 0.42 |
| 3 | O1-C2-C3-O4 141°; C2-C3-O4-H16 -67°; O1-C2-C5-O6 164°; C2-C5-O6-H18 48°; C2-C5-C7-C8 -62°; hydrogen bond O6-H···O4 1.94 Å | 4.86 |
| 4 | O1-C2-C3-O4 169°; C2-C3-O4-H16 80°; O1-C2-C5-O6 -26°; C2-C5-O6-H18 24°; C2-C5-C7-C8 64°; hydrogen bond O6-H···O1 2.06 Å | 5.91 |

O=C(CO)[C@@H](O)OC(F)(F)F:

| conformer | shape | energy above the lowest (kJ/mol) |
| --- | --- | --- |
| 1 | O1-C2-C3-O4 -2°; C2-C3-O4-H14 3°; O1-C2-C5-O6 -12°; C2-C5-O6-H16 23°; C2-C5-O7-C8 145°; hydrogen bond O4-H···O1 2.10 Å; hydrogen bond O6-H···O1 2.10 Å | 0.00 |
| 2 | O1-C2-C3-O4 0°; C2-C3-O4-H14 0°; O1-C2-C5-O6 -9°; C2-C5-O6-H16 22°; C2-C5-O7-C8 149°; hydrogen bond O4-H···O1 2.10 Å; hydrogen bond O6-H···O1 2.09 Å | 0.01 |
| 3 | O1-C2-C3-O4 162°; C2-C3-O4-H14 81°; O1-C2-C5-O6 -8°; C2-C5-O6-H16 19°; C2-C5-O7-C8 151°; hydrogen bond O6-H···O1 2.05 Å | 3.57 |
| 4 | O1-C2-C3-O4 169°; C2-C3-O4-H14 75°; O1-C2-C5-O6 -6°; C2-C5-O6-H16 19°; C2-C5-O7-C8 177°; hydrogen bond O6-H···O1 2.06 Å | 5.54 |
| 5 | O1-C2-C3-O4 4°; C2-C3-O4-H14 -6°; O1-C2-C5-O6 6°; C2-C5-O6-H16 8°; C2-C5-O7-C8 -74°; hydrogen bond O4-H···O1 2.09 Å; hydrogen bond O6-H···O1 2.05 Å | 7.20 |